Effects of one substituent, calculated (isolated molecules, 298.15 K, ±0.5 kcal/mol)

Bond dissociation enthalpy

substituent	molecule	product	bond dissociation enthalpy (kcal/mol)
hydroxymethyl	O=P(O)(O)OP(=O)(O)OCCO	O=[P](O)OP(=O)(O)OCCO + [OH]	125.0
methoxy	COCOP(=O)(O)OP(=O)(O)O	COCOP(=O)(O)O[P](=O)O + [OH]	126.9
silyl	O=P(O)(O)OP(=O)(O)OC[SiH3]	O=[P](O)OP(=O)(O)OC[SiH3] + [OH]	127.3
cyclopropyl	O=P(O)(O)OP(=O)(O)OCC1CC1	O=[P](O)OP(=O)(O)OCC1CC1 + [OH]	128.6
4-cyanophenyl	N#Cc1ccc(COP(=O)(O)OP(=O)(O)O)cc1	N#Cc1ccc(COP(=O)(O)O[P](=O)O)cc1 + [OH]	128.6

substituent	molecule	product	bond dissociation enthalpy (kcal/mol)
vinyl	C=Cc1ccc2cc(CO)oc2c1	C=Cc1[c]cc2cc(CO)oc2c1 + [H]	112.7
methylthio	CSc1ccc2cc(CO)oc2c1	CSc1[c]cc2cc(CO)oc2c1 + [H]	113.1
H	OCc1cc2ccccc2o1	OCc1cc2c[c]ccc2o1 + [H]	113.3
hydroxy	OCc1cc2ccc(O)cc2o1	OCc1cc2c[c]c(O)cc2o1 + [H]	113.8
bromo	OCc1cc2ccc(Br)cc2o1	OCc1cc2c[c]c(Br)cc2o1 + [H]	114.5

Deprotonation enthalpy

substituent	molecule	product	deprotonation enthalpy (kcal/mol)
nitro	CC(CC=O)C[N+](=O)[O-]	CC([CH-][N+](=O)[O-])CC=O	349.0
acetyl	CC(=O)CC(C)CC=O	CC(=O)[CH-]C(C)CC=O	358.6
carboxy	CC(CC=O)CC(=O)O	CC([CH-]C(=O)O)CC=O	360.6
methylsulfonyl	CC(CC=O)CS(C)(=O)=O	CC([CH-]S(C)(=O)=O)CC=O	361.7
cyano	CC(CC#N)CC=O	CC([CH-]C#N)CC=O	368.4